Tautomers, computed (gas phase, 298.15 K, ±0.5 kcal/mol)

tautomer A: tautomer B, ΔH (A to B) (kcal/mol), ΔG (A to B) (kcal/mol), B at equilibrium (%)
CC1CCC(CN=O)S1: CC1CCC(C=NO)S1, -16.0, -15.7, >99
CC(C)(C)COC(O)=CCc1ccccc1: CC(C)(C)COC(=O)CCc1ccccc1, -26.4, -25.8, >99
NC(O)=Cc1ccc(F)cc1: N=C(O)Cc1ccc(F)cc1, -9.2, -9.3, >99
NC(=O)Cc1ccc(F)cc1: N=C(O)Cc1ccc(F)cc1, 10.1, 10.4, <1
CC#CCC=C=CN=C(C)O: CC#CCC=C=CNC(C)=O, -12.4, -12.6, >99
C=C(O)NC=C=CCC#CC: CC#CCC=C=CNC(C)=O, -24.9, -25.6, >99